Isomers, calculated (isolated molecules, 298.15 K, machine-learned potential, ±0.9 kJ/mol):

C9H16N2O

isomer: enthalpy above the lowest of these (kJ/mol)
- N[C@H]1C[C@H]2CCC[C@H]2CN1C=O: 0
- N[C@H]1C[C@@H]2CCC[C@@H]2CN1C=O: 3
- N[C@H]1C[C@@H]2CCC[C@H]2CN1C=O: 5
- N[C@H]1C[C@H]2CCC[C@@H]2CN1C=O: 14

C7H12F2O2

- O[C@H](CC1CC1)[C@H](O)C(F)F: 0
- O[C@@H](C(F)F)[C@H](O)CC1CC1: 3

C7H10O

- C=C/C=C/[C@H](O)C=C: 0
- C=C/C=C/COC=C: 26
- CC#C[C@H](O)/C=C/C: 48
- CC#C/C=C/OCC: 54
- C#CC/C=C/OCC: 85